A relaxed molecule: computed positions (bohr); atoms in no particular order

atom	x (bohr)	y (bohr)	z (bohr)
C1	2.557	-1.771	1.577
H2	5.836	0.093	0.848
C3	-1.160	1.271	-2.295
H4	2.802	-3.612	0.670
O5	-0.641	-4.864	3.637
H6	-2.041	-5.803	4.304
N7	3.991	0.271	0.402
H8	3.854	0.131	-1.497
O9	0.021	-0.262	-3.519
H10	3.191	-1.999	3.524
H11	-2.239	5.175	-2.547
C12	-0.229	-1.211	1.652
H13	-3.261	1.362	1.149
C14	-1.296	1.167	0.563
H15	-4.616	3.010	-3.372
C16	-2.597	3.398	-3.522
H17	-0.254	2.802	1.272
N18	-1.844	-2.703	2.657
H19	-2.077	3.548	-5.501

Bonds of each atom but hydrogen, with their lengths:
C1: H4 2.067, N7 2.758, H10 2.060, C12 2.843
C3: O9 2.290, C14 2.863, C16 2.845
O5: H6 1.813, N18 2.660
N7: C1 2.758, H2 1.906, H8 1.909
O9: C3 2.290
C12: C1 2.843, C14 2.825, N18 2.418
C14: C3 2.863, C12 2.825, H13 2.060, H17 2.064
C16: C3 2.845, H11 2.058, H15 2.061, H19 2.052
N18: O5 2.660, C12 2.418

Double bonds: C3=O9, C12=N18

SMILES: CC(=O)C/C(CN)=N/O

Atoms in the order of the SMILES: C16, C3, O9, C14, C12, C1, N7, N18, O5